## Proton affinities (calculated, gas phase, 298.15 K, ±2 kJ/mol)

### CC(=O)C(O)C=CC(=O)N(C)C

ion formed,atom,proton affinity (kJ/mol)
CC(=O)C(O)C=CC(=[OH+])N(C)C,O,946.5
CC(=[OH+])C(O)C=CC(=O)N(C)C,O,836.5

### COC(=O)c1cc(CC(=O)O)[nH]n1

ion formed,atom,proton affinity (kJ/mol)
COC(=O)c1cc(CC(=O)O)[nH][nH+]1,N,921.1
COC(=[OH+])c1cc(CC(=O)O)[nH]n1,O,894.6
C[OH+]C(=O)c1cc(CC(=O)O)[nH]n1,O,817.5
COC(=O)c1cc(CC(O)=[OH+])[nH]n1,O,789.8

### CC(=O)OCS(N)(=O)=O

ion formed,atom,proton affinity (kJ/mol)
CC(=O)OCS(N)(=O)=[OH+],O,818.4
CC(=[OH+])OCS(N)(=O)=O,O,801.8

### COC(=O)c1cc(S(C)(=O)=O)[nH]n1

ion formed,atom,proton affinity (kJ/mol)
COC(=O)c1cc(S(C)(=O)=O)[nH][nH+]1,N,864.3
COC(=[OH+])c1cc(S(C)(=O)=O)[nH]n1,O,852.1
COC(=O)c1cc(S(C)(=O)=[OH+])[nH]n1,O,783.6
C[OH+]C(=O)c1cc(S(C)(=O)=O)[nH]n1,O,773.1